Heats of reaction (computed, gas phase, 298.15 K, machine-learned potential, ±0.7 kcal/mol):

reaction                                            ΔH (kcal/mol)
N#CCC(C=O)Oc1ccccc1 + C -> C#N + CCC(C=O)Oc1ccccc1  6.2
N#CCC(C=O)Oc1ccccc1 + [H][H] -> N#CCC(CO)Oc1ccccc1  -22.1
C#CC1CCCCC1NC(C)=O + O -> C#CC1CCCCC1N + CC(=O)O    5.6
C#CC1CCCCC1NC(C)=O + C -> C#C + CC(=O)NC1CCCCC1C    7.8